Effects of one substituent (computed, isolated molecules, 298.15 K, ±0.5 kcal/mol)

Bond dissociation enthalpy:

{"substituent": "tert-butyl", "molecule": "CC(C)(C)c1ncc(Cc2ccccc2)cn1", "product": "CC(C)(C)c1n[c]c(Cc2ccccc2)cn1 + [H]", "bond_dissociation_enthalpy_kcal_per_mol": 105.5}
{"substituent": "H", "molecule": "c1ccc(Cc2cncnc2)cc1", "product": "[c]1ncncc1Cc1ccccc1 + [H]", "bond_dissociation_enthalpy_kcal_per_mol": 106.5}
{"substituent": "cyano", "molecule": "N#Cc1ncc(Cc2ccccc2)cn1", "product": "N#Cc1n[c]c(Cc2ccccc2)cn1 + [H]", "bond_dissociation_enthalpy_kcal_per_mol": 107.2}
{"substituent": "bromo", "molecule": "Brc1ncc(Cc2ccccc2)cn1", "product": "Brc1n[c]c(Cc2ccccc2)cn1 + [H]", "bond_dissociation_enthalpy_kcal_per_mol": 107.3}
{"substituent": "fluoro", "molecule": "Fc1ncc(Cc2ccccc2)cn1", "product": "Fc1n[c]c(Cc2ccccc2)cn1 + [H]", "bond_dissociation_enthalpy_kcal_per_mol": 107.9}

Deprotonation enthalpy:

{"substituent": "methoxycarbonyl", "molecule": "COC(=O)BCS(C)(=O)=O", "product": "COC(=O)B[CH-]S(C)(=O)=O", "deprotonation_enthalpy_kcal_per_mol": 322.1}
{"substituent": "2-thienyl", "molecule": "CS(=O)(=O)CBc1cccs1", "product": "CS(=O)(=O)[CH-]Bc1cccs1", "deprotonation_enthalpy_kcal_per_mol": 331.4}
{"substituent": "cyclopropyl", "molecule": "CS(=O)(=O)CBC1CC1", "product": "CS(=O)(=O)[CH-]BC1CC1", "deprotonation_enthalpy_kcal_per_mol": 337.7}
{"substituent": "methoxy", "molecule": "COBCS(C)(=O)=O", "product": "COB[CH-]S(C)(=O)=O", "deprotonation_enthalpy_kcal_per_mol": 343.0}
{"substituent": "amino", "molecule": "CS(=O)(=O)CBN", "product": "CS(=O)(=O)[CH-]BN", "deprotonation_enthalpy_kcal_per_mol": 350.3}

Proton affinity:

{"substituent": "trifluoromethyl", "molecule": "O=C(O)c1nccc(C(F)(F)F)n1", "product": "O=C(O)c1nc(C(F)(F)F)cc[nH+]1", "proton_affinity_kcal_per_mol": 205.2}
{"substituent": "carbamoyl", "molecule": "NC(=O)c1ccnc(C(=O)O)n1", "product": "NC(=O)c1cc[nH+]c(C(=O)O)n1", "proton_affinity_kcal_per_mol": 209.3}
{"substituent": "acetyl", "molecule": "CC(=O)c1ccnc(C(=O)O)n1", "product": "CC(=O)c1cc[nH+]c(C(=O)O)n1", "proton_affinity_kcal_per_mol": 210.0}
{"substituent": "H", "molecule": "O=C(O)c1ncccn1", "product": "O=C(O)c1nccc[nH+]1", "proton_affinity_kcal_per_mol": 212.1}
{"substituent": "amino", "molecule": "Nc1ccnc(C(=O)O)n1", "product": "Nc1cc[nH+]c(C(=O)O)n1", "proton_affinity_kcal_per_mol": 224.8}